## Proton affinities (calculated, isolated molecules, 298.15 K, machine-learned potential, ±2 kJ/mol)

### CN=C(CC(=O)OC)OC

| ion formed | atom | proton affinity (kJ/mol) |
| --- | --- | --- |
| C[NH+]=C(CC(=O)OC)OC | N | 981.9 |

### CN=C(CC1CC1)c1ccccc1

| ion formed | atom | proton affinity (kJ/mol) |
| --- | --- | --- |
| C[NH+]=C(CC1CC1)c1ccccc1 | N | 997.9 |

### CN=C(CC1CO1)c1ccncc1

| ion formed | atom | proton affinity (kJ/mol) |
| --- | --- | --- |
| CN=C(CC1CO1)c1cc[nH+]cc1 | N | 967.3 |
| C[NH+]=C(CC1CO1)c1ccncc1 | N | 964.3 |